## Geometry, computed (gas phase, Å, at the energy minimum)

26
C12H9F5
H 2.7433 0.4067 -0.7378
C -0.7787 -0.0480 -2.2432
C -0.7231 -0.5484 4.3691
F 2.6145 -1.9667 -3.7299
C 0.6359 0.6866 -0.4431
F 0.4413 -0.9958 3.8369
F 3.0333 0.0819 -4.2251
F -0.4029 0.3223 5.3687
H -2.6324 1.3820 -0.8695
C -1.5557 0.1475 3.3490
C -0.6474 0.5163 -0.9683
C -1.2689 0.1517 2.0422
H -1.2229 -1.3993 4.8324
C 2.7942 -0.7497 -3.2000
F 3.9077 -0.7953 -2.4648
H -3.0546 1.2018 1.4329
C -1.8586 0.9413 -0.2519
H 0.2190 -0.9174 -3.9304
H 0.7638 1.1706 0.5143
C 0.3327 -0.4690 -2.9536
C -2.1134 0.8125 1.0635
H -2.4305 0.6543 3.7371
H -0.3897 -0.3750 1.6977
H -1.7652 -0.1673 -2.6708
C 1.7561 0.2708 -1.1532
C 1.6021 -0.3145 -2.4022
SMILES: FC(F)/C=C/C=C\c1ccc(C(F)(F)F)cc1